Conformers, computed (gas phase, atoms numbered as in the SMILES, hydrogens last, ±0.1 kcal/mol)

**CCC[C@@H](O)c1ccco1**

conformer: shape, ΔE (kcal/mol)
- 1: C1-C2-C3-C4 -178°; C2-C3-C4-O5 66°; C3-C4-O5-H19 -179°; C3-C4-C6-C7 -102°, 0.00
- 2: C1-C2-C3-C4 63°; C2-C3-C4-O5 57°; C3-C4-O5-H19 172°; C3-C4-C6-C7 -2°, 0.07
- 3: C1-C2-C3-C4 -180°; C2-C3-C4-O5 59°; C3-C4-O5-H19 72°; C3-C4-C6-C7 119°, 0.23
- 4: C1-C2-C3-C4 66°; C2-C3-C4-O5 63°; C3-C4-O5-H19 179°; C3-C4-C6-C7 -100°, 0.44
- 5: C1-C2-C3-C4 -62°; C2-C3-C4-O5 -178°; C3-C4-O5-H19 177°; C3-C4-C6-C7 -86°, 0.55

**CN(C)[C@@H](O)CCN**

- 1: C1-N2-C4-O5 -61°; N2-C4-O5-H16 165°; N2-C4-C6-C7 168°; C4-C6-C7-N8 67°; C6-C7-N8-H21 72°; hydrogen bond O5-H···N8 1.95 Å, 0.00
- 2: C1-N2-C4-O5 164°; N2-C4-O5-H16 163°; N2-C4-C6-C7 172°; C4-C6-C7-N8 67°; C6-C7-N8-H21 -168°; hydrogen bond O5-H···N8 1.94 Å, 2.54
- 3: C1-N2-C4-O5 162°; N2-C4-O5-H16 -49°; N2-C4-C6-C7 167°; C4-C6-C7-N8 -67°; C6-C7-N8-H21 -72°, 2.63
- 4: C1-N2-C4-O5 160°; N2-C4-O5-H16 -44°; N2-C4-C6-C7 170°; C4-C6-C7-N8 75°; C6-C7-N8-H21 67°; hydrogen bond N8-H···O5 2.24 Å, 2.75
- 5: C1-N2-C4-O5 -57°; N2-C4-O5-H16 -71°; N2-C4-C6-C7 58°; C4-C6-C7-N8 65°; C6-C7-N8-H21 -171°, 3.02

**CN(C)[C@@H](O)CCc1ccccc1**

- 1: C1-N2-C4-O5 69°; N2-C4-O5-H21 -74°; N2-C4-C6-C7 53°; C4-C6-C7-C8 60°; C6-C7-C8-C9 77°, 0.00
- 2: C1-N2-C4-O5 160°; N2-C4-O5-H21 -45°; N2-C4-C6-C7 173°; C4-C6-C7-C8 -62°; C6-C7-C8-C9 103°, 0.14
- 3: C1-N2-C4-O5 63°; N2-C4-O5-H21 83°; N2-C4-C6-C7 54°; C4-C6-C7-C8 178°; C6-C7-C8-C9 90°, 1.09
- 4: C1-N2-C4-O5 61°; N2-C4-O5-H21 77°; N2-C4-C6-C7 165°; C4-C6-C7-C8 179°; C6-C7-C8-C9 -92°, 1.59

**CN(C)[C@@H](O)CN**

- 1: C1-N2-C4-O5 54°; N2-C4-O5-H15 82°; N2-C4-C6-N7 -65°; C4-C6-N7-H18 -172°; hydrogen bond O5-H···N7 2.15 Å, 0.00
- 2: C1-N2-C4-O5 -58°; N2-C4-O5-H15 161°; N2-C4-C6-N7 -179°; C4-C6-N7-H18 -77°; hydrogen bond O5-H···N7 2.15 Å, 0.22
- 3: C1-N2-C4-O5 -54°; N2-C4-O5-H15 -72°; N2-C4-C6-N7 58°; C4-C6-N7-H18 -54°, 1.64
- 4: C1-N2-C4-O5 -55°; N2-C4-O5-H15 -70°; N2-C4-C6-N7 54°; C4-C6-N7-H18 -45°, 1.73
- 5: C1-N2-C4-O5 162°; N2-C4-O5-H15 -47°; N2-C4-C6-N7 174°; C4-C6-N7-H18 54°, 1.99

**CN(C)[C@@H](O)C[S@](C)=O**

- 1: C1-N2-C4-O5 67°; N2-C4-O5-H17 173°; N2-C4-C6-S7 163°; C4-C6-S7-C8 166°; hydrogen bond O5-H···O9 1.94 Å, 0.00
- 2: C1-N2-C4-O5 170°; N2-C4-O5-H17 78°; N2-C4-C6-S7 -68°; C4-C6-S7-C8 76°; hydrogen bond O5-H···O9 1.82 Å, 2.07
- 3: C1-N2-C4-O5 -71°; N2-C4-O5-H17 -46°; N2-C4-C6-S7 148°; C4-C6-S7-C8 65°, 2.15
- 4: C1-N2-C4-O5 -65°; N2-C4-O5-H17 171°; N2-C4-C6-S7 167°; C4-C6-S7-C8 166°; hydrogen bond O5-H···O9 1.92 Å, 2.49
- 5: C1-N2-C4-O5 167°; N2-C4-O5-H17 171°; N2-C4-C6-S7 169°; C4-C6-S7-C8 162°; hydrogen bond O5-H···O9 1.89 Å, 2.76